Tautomeric equilibria, computed (isolated molecules, 298.15 K, from a machine-learned potential, ±0.5 kcal/mol)

{"tautomer_a": "NC(=O)C1CCC(C(=O)O)CC1", "tautomer_b": "NC(=O)C1CCC(=C(O)O)CC1", "delta_h_a_to_b_kcal_per_mol": 25.9, "delta_g_a_to_b_kcal_per_mol": 25.5}
{"tautomer_a": "NC(=O)C1CCC(C(=O)O)CC1", "tautomer_b": "N=C(O)C1CCC(C(=O)O)CC1", "delta_h_a_to_b_kcal_per_mol": 12.5, "delta_g_a_to_b_kcal_per_mol": 13.8}
{"tautomer_a": "NC(=O)C1CCC(C(=O)O)CC1", "tautomer_b": "NC(O)=C1CCC(C(=O)O)CC1", "delta_h_a_to_b_kcal_per_mol": 24.4, "delta_g_a_to_b_kcal_per_mol": 24.7}
{"tautomer_a": "NC(=O)C1CCC(C(=O)O)CC1", "tautomer_b": "N=C(O)C1CCC(=C(O)O)CC1", "delta_h_a_to_b_kcal_per_mol": 36.8, "delta_g_a_to_b_kcal_per_mol": 37.2}